Calculated proton affinities of O=Cc1nc2ccc(C3CC3)cc2[nH]1 (gas phase, 298.15 K, machine-learned potential, ±0.6 kcal/mol)

ion formed,atom,proton affinity (kcal/mol)
O=Cc1[nH]c2cc(C3CC3)ccc2[nH+]1,N,221.8
[OH+]=Cc1nc2ccc(C3CC3)cc2[nH]1,O,205.7